# Cube of single atoms of C and N, C8N10, computed

Start (Å):
C (1.48, -0.10, 0.07); C (3.07, -0.04, -0.02); N (3.14, 1.35, -0.02); N (3.19, 2.93, -0.01); N (2.06, 3.31, 0.01); C (0.52, 3.19, 0.03); N (0.12, 2.21, 0.02); N (-0.04, 0.05, 2.32); N (2.15, -0.09, 3.15); N (3.24, 0.56, 3.17); C (3.23, 2.03, 3.24); C (2.88, 3.17, 3.24); C (1.35, 3.22, 3.30); C (-0.10, 2.93, 3.30); C (0.00, 1.60, 3.06); N (3.21, -0.03, 1.67); N (3.22, 3.16, 1.54); N (0.04, 3.21, 1.67)

Relaxed: C8N6 and 2 N2
Energy released: 4200 kJ/mol, ±2%

Relaxed positions (Å):
C (0.84, 1.25, -0.21); C (1.94, 0.80, -0.92); N (2.83, 0.31, -1.49); N (3.06, 4.68, -1.83); N (2.51, 4.05, -1.11); C (0.39, 2.24, 0.64); N (-0.24, 2.28, -0.48); N (-1.02, 0.41, 4.34); N (2.92, -1.83, 3.34); N (4.40, 1.83, 4.65); C (3.79, 2.31, 3.79); C (3.00, 2.90, 2.73); C (1.61, 2.54, 2.65); C (0.54, 1.93, 3.02); C (-0.30, 1.11, 3.75); N (2.55, -0.82, 3.13); N (3.52, 3.71, 1.91); N (0.41, 2.93, 1.85)

Heated to 2200 K, 1.5 ps at each temperature: C4N2, 2 C2N2 and 2 N2

# House of single atoms of C and O, C8O8

Start (Å):
O (-3.07, -0.02, -0.05); C (-1.73, -0.05, -0.02); O (-0.25, 0.07, 0.01); C (1.34, -0.05, -0.07); O (2.80, -0.01, -0.03); C (3.19, 1.13, 0.10); O (3.04, 2.51, -0.05); C (3.15, 4.05, -0.04); O (2.22, 5.25, 0.03); C (1.16, 6.22, 0.09); O (0.05, 7.25, -0.09); C (-0.94, 6.49, 0.01); O (-1.96, 5.49, 0.09); C (-3.05, 4.29, 0.08); O (-3.18, 2.98, 0.04); C (-3.15, 1.41, 0.09)

Relaxed: 3 CO2 (carbon dioxide), C2O, CO (carbon monoxide) and 2 C
Energy released: 577 kcal/mol, ±2%

Relaxed positions (Å):
O (-3.51, -1.08, 0.06); C (-2.37, -1.27, -0.06); O (-1.24, -1.48, -0.18); C (1.36, -0.95, -0.10); O (3.73, 0.12, -0.01); C (3.49, 1.26, 0.01); O (3.26, 2.39, 0.03); C (4.51, 5.28, -0.08); O (3.26, 5.34, 0.00); C (2.01, 5.38, 0.08); O (-0.04, 7.92, -0.29); C (-0.70, 6.99, -0.07); O (-1.37, 6.07, 0.14); C (-4.48, 5.35, 0.18); O (-4.26, 4.25, 0.26); C (-4.04, 1.46, 0.20)

Heated to 2200 K, 1.5 ps at each temperature: 3 CO2 (carbon dioxide), C2, 2 CO and C

# Wheel of single atoms of Be and O, Be22O5

Start (Å):
Be (4.11, -0.06, 0.06); Be (3.82, 1.38, -0.12); Be (3.21, 2.52, -0.07); Be (2.06, 3.50, -0.01); Be (0.75, 3.98, 0.00); Be (-0.67, 3.98, 0.02); Be (-2.15, 3.62, -0.05); Be (-3.09, 2.58, 0.11); Be (-3.74, 1.50, 0.11); Be (-4.22, 0.08, -0.06); Be (-3.74, -1.35, -0.03); Be (-3.10, -2.56, -0.06); Be (-2.10, -3.59, -0.01); Be (-0.69, -4.11, -0.11); Be (0.63, -4.02, -0.02); Be (1.99, -3.62, 0.00); Be (3.08, -2.58, 0.01); Be (3.84, -1.34, 0.04); O (-2.74, 0.05, 0.08); O (-1.47, 0.03, -0.01); O (0.04, 0.02, 0.02); O (1.46, -0.05, -0.06); O (2.71, -0.10, 0.02); Be (0.09, -2.75, 0.03); Be (0.01, -1.28, 0.01); Be (0.01, 1.37, -0.11); Be (-0.02, 2.65, 0.08)

Relaxed: Be22O5
Energy released: 10576 kJ/mol, ±2%

Relaxed positions (Å):
Be (7.42, -0.38, -0.69); Be (4.76, 0.17, 0.29); Be (2.61, -0.19, 0.72); Be (-0.15, 0.92, 1.06); Be (-1.72, 2.41, 0.14); Be (-2.63, 4.02, 1.02); Be (-3.48, 2.34, 1.35); Be (-4.07, 3.25, -0.35); Be (-4.39, 1.01, -0.21); Be (-4.71, 2.08, -1.97); Be (-3.83, -0.61, -1.39); Be (-2.30, -1.89, -2.07); Be (-0.31, -2.53, -1.78); Be (0.59, -3.25, -0.03); Be (1.69, -2.17, -1.10); Be (3.73, -1.89, -0.42); Be (4.12, -1.45, 1.40); Be (5.89, -1.49, -0.03); O (-4.73, 0.65, -1.74); O (-3.69, -0.30, 0.19); O (-0.97, -0.43, 0.82); O (1.25, 0.35, 0.82); O (6.16, 0.15, -0.20); Be (2.27, -2.49, 0.87); Be (0.42, -0.98, 0.43); Be (-2.36, 0.07, 0.74); Be (-1.48, 2.50, 1.99)